**Conformers (calculated, gas phase, atoms numbered as in the SMILES, hydrogens last, machine-learned potential, ±0.1 kcal/mol)**

**COC(=O)[C@]1([N+](=O)[O-])CN[C@H]2NCC[C@H]21**

| conformer | shape | relative energy (kcal/mol) |
| --- | --- | --- |
| 1 | C1-O2-C3-O4 1°; O2-C3-C5-N6 59°; C3-C5-N6-O7 -126° | 0.00 |
| 2 | C1-O2-C3-O4 2°; O2-C3-C5-N6 59°; C3-C5-N6-O7 50° | 0.47 |
| 3 | C1-O2-C3-O4 1°; O2-C3-C5-N6 -122°; C3-C5-N6-O7 59° | 1.17 |
| 4 | C1-O2-C3-O4 -1°; O2-C3-C5-N6 -146°; C3-C5-N6-O7 -118° | 1.49 |
| 5 | C1-O2-C3-O4 -4°; O2-C3-C5-N6 -99°; C3-C5-N6-O7 -155° | 1.77 |

**COC(=O)[C@]12[C@H]([C@H](Br)[C@]1(C)C(C)=O)[C@H]2C(=O)O**

| conformer | shape | relative energy (kcal/mol) |
| --- | --- | --- |
| 1 | C1-O2-C3-O4 6°; O2-C3-C5-C6 166°; C7-C9-C11-C12 93°; C6-C14-C15-O16 -133°; C14-C15-O17-H30 18°; hydrogen bond O17-H···O4 1.74 Å | 0.00 |
| 2 | C1-O2-C3-O4 -1°; O2-C3-C5-C6 9°; C7-C9-C11-C12 88°; C6-C14-C15-O16 20°; C14-C15-O17-H30 180° | 0.76 |
| 3 | C1-O2-C3-O4 2°; O2-C3-C5-C6 -28°; C7-C9-C11-C12 -68°; C6-C14-C15-O16 -16°; C14-C15-O17-H30 178° | 1.40 |
| 4 | C1-O2-C3-O4 -3°; O2-C3-C5-C6 13°; C7-C9-C11-C12 85°; C6-C14-C15-O16 -151°; C14-C15-O17-H30 179° | 1.71 |
| 5 | C1-O2-C3-O4 1°; O2-C3-C5-C6 157°; C7-C9-C11-C12 -64°; C6-C14-C15-O16 -131°; C14-C15-O17-H30 19°; hydrogen bond O17-H···O4 1.72 Å | 1.84 |